Reaction thermochemistry (calculated, gas phase, 298.15 K, from a machine-learned potential, ±0.6 kcal/mol):

reaction: type; heat of reaction (kcal/mol); Gibbs energy of reaction (kcal/mol)
FC1CC(CCCl)CO1 = C=CC1COC(F)C1 + Cl (hydrogen chloride): reverse of the addition of hydrogen chloride to the C=C bond; 14.2; 3.5
FC1CC(C2CC=CCC2)CO1 = C=CC1COC(F)C1 + C=CC=C (1,3-butadiene): reverse of the Diels-Alder reaction with 1,3-butadiene; 39.6; 24.7
OCCC1COC(F)C1 = C=CC1COC(F)C1 + O (water): reverse of the addition of water to the C=C bond; 8.0; -3.1
CC(Br)C1COC(F)C1 = C=CC1COC(F)C1 + Br (hydrogen bromide): reverse of the addition of hydrogen bromide to the C=C bond; 19.2; 8.4
FC1CC(CCBr)CO1 = C=CC1COC(F)C1 + Br (hydrogen bromide): reverse of the addition of hydrogen bromide to the C=C bond; 16.1; 5.5
CC(Cl)C1COC(F)C1 = C=CC1COC(F)C1 + Cl (hydrogen chloride): reverse of the addition of hydrogen chloride to the C=C bond; 17.2; 6.3
CCC1COC(F)C1 = C=CC1COC(F)C1 + [H][H] (hydrogen): reverse of the hydrogenation of the C=C bond; 30.1; 21.4
C=CC1COC(F)C1Cl + Cl (hydrogen chloride) = C=CC1COC(F)C1 + ClCl (chlorine): reverse of the chlorination of a saturated carbon; 28.3; 27.5
[N-]=[N+]=NC1CC(CCBr)CO1 = C=CC1COC(N=[N+]=[N-])C1 + Br (hydrogen bromide): reverse of the addition of hydrogen bromide to the C=C bond; 16.4; 5.3
CCC1COC(N=[N+]=[N-])C1 = C=CC1COC(N=[N+]=[N-])C1 + [H][H] (hydrogen): reverse of the hydrogenation of the C=C bond; 30.1; 21.3
C=C (ethylene) + CC1COC(N=[N+]=[N-])C1 = C=CC1COC(N=[N+]=[N-])C1 + C (methane): reverse of the exchange of groups with methane; -5.1; -4.3
C=CC1COC(N)C1 + N#N (nitrogen) = C=CC1COC(N=[N+]=[N-])C1 + [H][H] (hydrogen): reverse of the reduction of the azide with hydrogen; 77.5; 79.3
[N-]=[N+]=NC1CC(CCCl)CO1 = C=CC1COC(N=[N+]=[N-])C1 + Cl (hydrogen chloride): reverse of the addition of hydrogen chloride to the C=C bond; 14.2; 3.3
CC(Cl)C1COC(N=[N+]=[N-])C1 = C=CC1COC(N=[N+]=[N-])C1 + Cl (hydrogen chloride): reverse of the addition of hydrogen chloride to the C=C bond; 17.4; 6.3
C=CC1COC(n2ccnn2)C1 = C=CC1COC(N=[N+]=[N-])C1 + C#C (acetylene): reverse of the addition of acetylene to the azide; 64.1; 50.7
C=CC1COC(N=[N+]=[N-])C1Cl + Cl (hydrogen chloride) = C=CC1COC(N=[N+]=[N-])C1 + ClCl (chlorine): reverse of the chlorination of a saturated carbon; 28.4; 27.5
CCC1COC(NC(C)=O)C1 = C=CC1COC(NC(C)=O)C1 + [H][H] (hydrogen): reverse of the hydrogenation of the C=C bond; 30.1; 21.4
CC(=O)NC1CC(C2CC=CCC2)CO1 = C=CC1COC(NC(C)=O)C1 + C=CC=C (1,3-butadiene): reverse of the Diels-Alder reaction with 1,3-butadiene; 39.7; 24.5
C=C (ethylene) + CC(=O)NC1CC(C)CO1 = C=CC1COC(NC(C)=O)C1 + C (methane): reverse of the exchange of groups with methane; -5.0; -4.2
CC(=O)NC1CC(C(C)O)CO1 = C=CC1COC(NC(C)=O)C1 + O (water): reverse of the addition of water to the C=C bond; 12.0; 0.8
C=CC1COC(NC(=O)CCl)C1 + Cl (hydrogen chloride) = C=CC1COC(NC(C)=O)C1 + ClCl (chlorine): reverse of the chlorination of a saturated carbon; 27.0; 25.7
CC(=O)NC1CC(C(C)Cl)CO1 = C=CC1COC(NC(C)=O)C1 + Cl (hydrogen chloride): reverse of the addition of hydrogen chloride to the C=C bond; 17.4; 5.7
CC(=O)NC1CC(CCO)CO1 = C=CC1COC(NC(C)=O)C1 + O (water): reverse of the addition of water to the C=C bond; 8.5; -2.8
CC(=O)NC1CC(CCCl)CO1 = C=CC1COC(NC(C)=O)C1 + Cl (hydrogen chloride): reverse of the addition of hydrogen chloride to the C=C bond; 14.3; 2.6